Bond dissociation enthalpies of NCC1COCNC1F (calculated, gas phase, 298.15 K, some bonds left out, machine-learned potential, ±2 kJ/mol):

bond	radicals formed	bond dissociation enthalpy (kJ/mol)
C-F	NCC1[CH]NCOC1 + [F] (fluorine atom)	475.7
N-H	NCC1COC[N]C1F + [H] (hydrogen atom)	413.6
N-H	[NH]CC1COCNC1F + [H] (hydrogen atom)	412.7
C-H	NCC1COCN[C]1F + [H] (hydrogen atom)	404.8
C-H	NCC1[CH]OCNC1F + [H] (hydrogen atom)	401.5
C-H	NCC1CO[CH]NC1F + [H] (hydrogen atom)	387.8
C-H	N[CH]C1COCNC1F + [H] (hydrogen atom)	381.5
C-N	[NH2] (amino radical) + [CH2]C1COCNC1F	356.1